Calculated positions (Å), relaxed positions (Å), forces (kcal/mol/Å, ±0.2) and work on the way back, half of force times distance (kcal/mol), distorted molecules. Atoms in the order of the SMILES, hydrogens last

**C/N=C(\CB(O)O)c1ccc([N+](=O)[O-])cc1**

atom x y z x0 y0 z0 Fx Fy Fz work
C1 -1.356 -1.598 -2.711 -1.327 -1.656 -2.795 -110.5 -108.4 10.0 1.1
N2 -0.866 -0.736 -1.855 -0.880 -0.497 -2.044 -175.9 178.8 -209.6 42.4
C3 -0.103 -0.686 -1.018 -0.169 -0.676 -1.000 124.2 -33.5 213.2 -2.3
C4 0.115 -2.070 -0.552 0.273 -2.011 -0.461 145.1 -33.2 54.4 13.0
B5 -0.757 -2.643 0.594 -0.709 -2.614 0.628 -13.2 -21.2 9.7 -0.5
O6 -0.351 -3.585 1.558 -0.300 -3.475 1.606 111.9 21.1 -6.6 3.9
O7 -2.061 -2.254 0.580 -2.022 -2.281 0.572 135.4 74.4 -174.5 2.3
C8 0.278 0.562 -0.179 0.226 0.543 -0.238 -14.2 -135.0 -9.7 1.9
C9 0.704 0.488 1.087 0.704 0.461 1.071 30.3 -150.2 31.0 1.8
C10 1.032 1.614 1.701 1.043 1.606 1.782 84.6 -87.4 222.6 9.8
C11 0.999 2.732 1.134 0.907 2.832 1.158 -0.3 185.1 3.4 9.3
N12 1.288 4.174 2.085 1.271 4.047 1.898 -14.2 -150.2 -139.4 22.7
O13 1.197 5.046 1.269 1.153 5.117 1.322 8.6 74.9 40.2 3.5
O14 1.756 3.883 3.120 1.670 3.912 3.047 18.2 49.7 64.9 -2.4
C15 0.601 2.872 -0.152 0.437 2.953 -0.143 -10.4 183.2 10.4 8.3
C16 0.179 1.764 -0.628 0.095 1.803 -0.834 -98.1 24.3 -259.5 31.3
H17 -1.937 -1.357 -3.575 -1.922 -1.319 -3.638 -7.5 35.2 -8.7 0.9
H18 -0.614 -2.197 -3.075 -0.485 -2.234 -3.184 48.2 -49.8 -23.5 5.3
H19 -2.160 -2.335 -2.143 -1.941 -2.314 -2.177 44.2 30.3 -24.5 5.6
H20 1.177 -2.009 -0.032 1.285 -1.935 -0.061 -30.0 -17.6 -18.6 -2.0
H21 0.298 -2.807 -1.412 0.318 -2.731 -1.280 -11.0 25.8 28.3 2.7
H22 0.801 -3.622 1.640 0.635 -3.673 1.584 -124.4 3.5 -14.4 10.6
H23 -2.523 -2.525 1.217 -2.537 -2.708 1.262 -136.0 -79.9 185.1 12.4
H24 0.966 -0.584 1.540 0.806 -0.497 1.561 -19.3 59.7 -15.7 4.0
H25 1.586 1.540 2.895 1.403 1.557 2.797 -46.2 8.7 -82.7 8.4
H26 0.321 3.935 -0.685 0.349 3.930 -0.590 27.8 -66.5 36.8 2.3
H27 -0.335 1.920 -1.816 -0.284 1.856 -1.843 32.7 -21.9 77.5 0.5

Sum of the work: 196.9 kcal/mol. Energy above the relaxed shape: 208.9 kcal/mol

**CO/C(Cc1ccco1)=N/CCCO**

atom x y z x0 y0 z0 Fx Fy Fz work
C1 -3.461 0.203 0.149 -3.386 0.179 0.187 118.2 -47.1 64.7 6.2
O2 -2.429 1.175 -0.167 -2.429 1.175 -0.167 -15.2 4.9 -7.8 0.0
C3 -1.195 1.009 0.341 -1.195 1.009 0.341 -8.9 -4.7 0.9 0.0
C4 -0.266 2.081 -0.185 -0.266 2.081 -0.185 -0.2 -0.3 -0.9 0.0
C5 0.747 1.520 -1.121 0.747 1.520 -1.121 -0.1 0.1 0.1 0.0
C6 2.100 1.589 -1.185 2.100 1.589 -1.185 0.1 0.6 0.7 0.0
C7 2.490 0.815 -2.326 2.490 0.815 -2.326 0.3 -0.5 -0.5 0.0
C8 1.342 0.335 -2.860 1.342 0.335 -2.860 0.5 0.3 0.1 0.0
O9 0.268 0.756 -2.140 0.268 0.756 -2.140 -0.8 0.1 0.2 0.0
N10 -0.932 0.051 1.127 -0.932 0.051 1.127 -0.1 -1.6 1.1 0.0
C11 0.424 -0.129 1.626 0.424 -0.129 1.626 -0.4 -0.5 -0.1 0.0
C12 1.074 -1.356 0.989 1.074 -1.356 0.989 -0.4 0.0 0.4 0.0
C13 0.360 -2.652 1.341 0.360 -2.652 1.341 0.0 0.2 -0.6 0.0
O14 -0.944 -2.736 0.797 -0.944 -2.736 0.797 0.4 -0.3 0.0 0.0
H15 -4.313 0.490 -0.284 -4.313 0.490 -0.284 -69.5 27.2 -37.6 0.0
H16 -3.501 0.122 1.266 -3.501 0.122 1.266 -8.5 3.5 -22.2 0.0
H17 -3.079 -0.793 -0.193 -3.079 -0.793 -0.193 -15.5 18.0 1.3 0.0
H18 -0.876 2.830 -0.685 -0.876 2.830 -0.685 -0.2 0.1 0.0 0.0
H19 0.256 2.564 0.639 0.256 2.564 0.639 0.1 0.0 0.1 0.0
H20 2.741 2.119 -0.502 2.741 2.119 -0.502 -0.1 -0.1 -0.1 0.0
H21 3.485 0.641 -2.693 3.485 0.641 -2.693 0.0 0.0 0.0 0.0
H22 1.123 -0.287 -3.707 1.123 -0.287 -3.707 0.0 -0.2 -0.2 0.0
H23 0.352 -0.290 2.704 0.352 -0.290 2.704 0.1 0.1 0.0 0.0
H24 1.056 0.746 1.465 1.056 0.746 1.465 0.3 0.2 0.0 0.0
H25 1.103 -1.233 -0.096 1.103 -1.233 -0.096 -0.1 0.1 -0.3 0.0
H26 2.106 -1.418 1.341 2.106 -1.418 1.341 0.3 -0.2 0.1 0.0
H27 0.916 -3.503 0.947 0.916 -3.503 0.947 -0.1 0.1 0.0 0.0
H28 0.327 -2.756 2.432 0.327 -2.756 2.432 0.0 -0.2 0.3 0.0
H29 -1.347 -1.870 0.942 -1.347 -1.870 0.942 0.0 0.3 0.2 0.0

Sum of the work: 6.2 kcal/mol. Energy above the relaxed shape: 5.8 kcal/mol

**C/C=C(\C)c1ccc([N+](=O)[O-])cc1**

atom x y z x0 y0 z0 Fx Fy Fz work
C1 -0.805 3.632 0.590 -0.805 3.632 0.590 0.2 0.3 -0.3 0.0
C2 -0.782 2.170 0.282 -0.782 2.170 0.282 0.0 0.4 0.2 0.0
C3 0.251 1.321 0.406 0.251 1.321 0.406 -0.7 -0.5 -0.4 0.0
C4 1.621 1.730 0.872 1.621 1.730 0.872 0.7 -0.2 -0.1 0.0
C5 0.080 -0.102 0.029 0.080 -0.102 0.029 -0.5 0.6 0.2 0.0
C6 -1.143 -0.763 0.209 -1.143 -0.763 0.209 0.8 0.0 -0.3 0.0
C7 -1.308 -2.086 -0.164 -1.308 -2.086 -0.164 -1.8 -1.0 0.1 0.0
C8 -0.229 -2.762 -0.714 -0.229 -2.762 -0.714 6.4 -9.2 -4.9 0.0
N9 -0.392 -4.164 -1.106 -0.392 -4.164 -1.106 61.9 -43.8 -31.6 0.0
O10 0.678 -4.798 -1.617 0.581 -4.741 -1.570 -89.4 51.9 42.2 6.8
O11 -1.492 -4.674 -0.945 -1.492 -4.674 -0.945 21.8 1.4 -6.0 0.0
C12 1.002 -2.154 -0.891 1.002 -2.154 -0.891 1.8 1.1 -0.1 0.0
C13 1.148 -0.827 -0.511 1.148 -0.827 -0.511 1.1 -0.2 0.0 0.0
H14 0.105 3.983 1.067 0.105 3.983 1.067 0.0 0.0 0.0 0.0
H15 -0.948 4.209 -0.325 -0.948 4.209 -0.325 -0.1 -0.1 0.2 0.0
H16 -1.644 3.868 1.245 -1.644 3.868 1.245 0.0 -0.2 0.1 0.0
H17 -1.709 1.773 -0.116 -1.709 1.773 -0.116 -0.2 -0.3 -0.2 0.0
H18 1.616 2.709 1.338 1.616 2.709 1.338 -0.1 0.0 0.1 0.0
H19 2.011 1.010 1.592 2.011 1.010 1.592 0.1 0.1 0.0 0.0
H20 2.324 1.768 0.039 2.324 1.768 0.039 -0.1 0.1 0.2 0.0
H21 -1.968 -0.238 0.668 -1.968 -0.238 0.668 -0.2 0.0 0.1 0.0
H22 -2.245 -2.601 -0.025 -2.245 -2.601 -0.025 0.0 0.4 0.3 0.0
H23 1.820 -2.713 -1.318 1.820 -2.713 -1.318 -0.8 -0.3 0.1 0.0
H24 2.108 -0.349 -0.649 2.108 -0.349 -0.649 -0.7 -0.5 0.0 0.0

Sum of the work: 6.8 kcal/mol. Energy above the relaxed shape: 8.0 kcal/mol

**Cc1ccc([C@@H]2CC[C@H](S)CC2)cc1**

atom x y z x0 y0 z0 Fx Fy Fz work
C1 -2.124 -3.836 2.411 -2.201 -3.900 2.496 -44.6 -21.0 77.8 5.7
C2 -1.619 -2.723 1.605 -1.601 -2.793 1.675 -22.1 -44.5 12.8 1.8
C3 -1.647 -2.874 0.103 -1.582 -2.856 0.284 -39.1 -66.0 193.0 15.6
C4 -1.062 -1.881 -0.398 -1.001 -1.841 -0.470 87.6 137.2 -224.1 13.5
C5 -0.489 -0.674 0.059 -0.419 -0.732 0.138 -40.9 -97.4 133.8 6.7
C6 0.183 0.346 -0.697 0.212 0.360 -0.686 3.7 24.2 7.5 0.3
C7 1.760 0.354 -0.539 1.738 0.423 -0.475 -82.1 139.5 157.0 10.7
C8 2.305 1.829 -0.982 2.333 1.784 -0.876 -80.0 -14.2 143.6 6.8
C9 1.480 2.468 -1.982 1.502 2.421 -1.981 19.3 -62.1 -91.8 1.6
S10 2.356 3.753 -2.891 2.308 3.850 -2.758 -10.1 42.4 50.8 5.7
C11 0.182 2.819 -1.483 0.099 2.760 -1.460 -106.4 -123.0 -24.2 7.8
C12 -0.462 1.657 -0.271 -0.389 1.740 -0.418 94.4 75.9 -72.5 11.9
C13 -0.571 -0.702 1.516 -0.441 -0.669 1.533 50.8 77.7 -15.7 4.5
C14 -1.096 -1.697 2.389 -1.024 -1.680 2.286 -2.0 13.7 -265.9 13.7
H15 -2.945 -4.369 1.994 -2.975 -4.425 1.937 -9.2 -16.1 -22.6 1.2
H16 -1.380 -4.564 2.748 -1.442 -4.630 2.777 2.5 2.3 -7.7 -0.3
H17 -2.669 -3.537 3.427 -2.643 -3.513 3.412 33.1 0.3 -42.4 0.8
H18 -1.969 -3.805 -0.303 -2.029 -3.705 -0.216 -5.8 -2.3 -9.4 -0.3
H19 -0.939 -1.890 -1.572 -1.006 -1.911 -1.551 -7.6 -6.1 40.4 0.7
H20 -0.082 0.187 -1.742 0.018 0.118 -1.736 4.6 -0.3 -6.0 0.2
H21 2.016 0.042 0.743 1.962 0.224 0.574 -15.6 29.4 -88.4 10.6
H22 2.060 -0.416 -1.017 2.207 -0.376 -1.050 64.1 -111.9 -85.1 3.9
H23 3.211 1.620 -1.213 3.368 1.671 -1.196 139.4 -18.6 -52.5 10.0
H24 2.472 2.531 -0.006 2.340 2.463 -0.020 -19.4 -35.0 -46.5 2.8
H25 1.363 1.663 -2.848 1.424 1.713 -2.809 2.3 31.3 34.7 1.5
H26 2.215 4.621 -1.727 2.328 4.616 -1.660 11.8 -21.7 -45.7 -0.8
H27 0.139 3.711 -1.104 0.115 3.757 -1.018 0.0 116.6 59.7 5.2
H28 -0.623 2.833 -2.289 -0.592 2.805 -2.303 25.9 -3.3 16.9 0.3
H29 -1.485 1.804 -0.442 -1.478 1.687 -0.423 -32.4 -9.3 7.7 0.5
H30 -0.041 2.125 0.618 -0.096 2.062 0.585 -11.3 -13.9 8.5 0.6
H31 -0.038 0.204 1.973 -0.001 0.180 2.041 -20.4 -29.0 -5.2 -0.2
H32 -0.939 -1.529 3.307 -1.032 -1.603 3.367 9.5 5.4 161.6 4.2

Sum of the work: 147.3 kcal/mol. Energy above the relaxed shape: 153.8 kcal/mol